**Enthalpies of isomers, computed (isolated molecules, 298.15 K, from a machine-learned potential, ±0.2 kcal/mol)**

C14H18N2O3S2

{"isomer": "CO[C@@]1(SC)O[C@H](N)C[C@@H]1COc1cccc2scnc12", "delta_h_relative_to_the_lowest_isomer_listed_kcal_per_mol": 0.0}
{"isomer": "CO[C@@]1(SC)O[C@@H](N)C[C@@H]1COc1cccc2scnc12", "delta_h_relative_to_the_lowest_isomer_listed_kcal_per_mol": 1.2}
{"isomer": "CO[C@@]1(SC)O[C@H](N)C[C@H]1COc1cccc2scnc12", "delta_h_relative_to_the_lowest_isomer_listed_kcal_per_mol": 2.8}
{"isomer": "CO[C@@]1(SC)O[C@@H](N)C[C@H]1COc1cccc2scnc12", "delta_h_relative_to_the_lowest_isomer_listed_kcal_per_mol": 1.0}

C7H11NO2

{"isomer": "C=CO[C@@H](C)/C=C/C(N)=O", "delta_h_relative_to_the_lowest_isomer_listed_kcal_per_mol": 0.0}
{"isomer": "C=CO[C@@H](C)/C=C\\C(N)=O", "delta_h_relative_to_the_lowest_isomer_listed_kcal_per_mol": 0.5}

C3H7NO2

{"isomer": "OC/C=N\\CO", "delta_h_relative_to_the_lowest_isomer_listed_kcal_per_mol": 5.8}
{"isomer": "OC/C=N/CO", "delta_h_relative_to_the_lowest_isomer_listed_kcal_per_mol": 0.0}

C7H14N2O

{"isomer": "CCCC(=O)/N=C/N(C)C", "delta_h_relative_to_the_lowest_isomer_listed_kcal_per_mol": 0.0}
{"isomer": "CCCC(=O)/N=C\\N(C)C", "delta_h_relative_to_the_lowest_isomer_listed_kcal_per_mol": 6.0}

C6H8O4

{"isomer": "O=C(/C=C\\C(O)O)[C@@H]1CO1", "delta_h_relative_to_the_lowest_isomer_listed_kcal_per_mol": 0.9}
{"isomer": "O=C(/C=C/C(O)O)[C@@H]1CO1", "delta_h_relative_to_the_lowest_isomer_listed_kcal_per_mol": 0.0}

C8H11NO3

{"isomer": "C=C[C@@H]1C[C@@H](NC(C)=O)OC1=O", "delta_h_relative_to_the_lowest_isomer_listed_kcal_per_mol": 0.0}
{"isomer": "C=C[C@@H]1C[C@H](NC(C)=O)OC1=O", "delta_h_relative_to_the_lowest_isomer_listed_kcal_per_mol": 0.7}